## Calculated conformers (gas phase, atoms numbered as in the SMILES, hydrogens last, from a machine-learned potential, ±0.1 kcal/mol)

### N[C@@]1(Cl)CC(Cl)(Cl)N(C(F)F)C[C@H]1NC[C@@]1(C(F)(F)F)CCO1

conformer	shape	energy above the lowest (kcal/mol)
1	H24-N1-C2-Cl3 52°; C5-N8-C9-F10 149°; C12-C13-N14-C15 -68°; C13-N14-C15-C16 172°; N14-C15-C16-C17 173°; N1 on C2 equatorial; Cl3 on C2 axial; Cl6 on C5 axial; Cl7 on C5 equatorial; C9 on N8 equatorial; N14 on C13 axial	0.00
2	H24-N1-C2-Cl3 62°; C5-N8-C9-F10 148°; C12-C13-N14-C15 -156°; C13-N14-C15-C16 47°; N14-C15-C16-C17 55°; N1 on C2 equatorial; Cl3 on C2 axial; Cl6 on C5 equatorial; Cl7 on C5 axial; C9 on N8 equatorial; N14 on C13 axial	2.85
3	H24-N1-C2-Cl3 159°; C5-N8-C9-F10 153°; C12-C13-N14-C15 -83°; C13-N14-C15-C16 175°; N14-C15-C16-C17 72°; N1 on C2 equatorial; Cl3 on C2 axial; Cl6 on C5 equatorial; Cl7 on C5 axial; C9 on N8 equatorial; N14 on C13 axial	4.01
4	H24-N1-C2-Cl3 167°; C5-N8-C9-F10 152°; C12-C13-N14-C15 -125°; C13-N14-C15-C16 91°; N14-C15-C16-C17 172°; N1 on C2 equatorial; Cl3 on C2 axial; Cl6 on C5 equatorial; Cl7 on C5 axial; C9 on N8 equatorial; N14 on C13 axial	4.47
5	H24-N1-C2-Cl3 -71°; C5-N8-C9-F10 150°; C12-C13-N14-C15 -142°; C13-N14-C15-C16 -179°; N14-C15-C16-C17 70°; N1 on C2 equatorial; Cl3 on C2 axial; Cl6 on C5 equatorial; Cl7 on C5 axial; C9 on N8 equatorial; N14 on C13 axial	4.52

### N[C@@]1(Cl)CC(Cl)(Cl)N(C(F)F)C[C@H]1NC[C@]1(C(F)(F)F)CCO1

conformer	shape	energy above the lowest (kcal/mol)
1	H24-N1-C2-Cl3 -67°; C5-N8-C9-F10 -99°; C12-C13-N14-C15 -76°; C13-N14-C15-C16 -120°; N14-C15-C16-C17 180°	0.00
2	H24-N1-C2-Cl3 -71°; C5-N8-C9-F10 74°; C12-C13-N14-C15 -75°; C13-N14-C15-C16 123°; N14-C15-C16-C17 -177°; N1 on C2 equatorial; Cl3 on C2 axial; Cl6 on C5 axial; Cl7 on C5 equatorial; C9 on N8 equatorial; N14 on C13 axial; hydrogen bond N14-H···N1 2.19 Å	1.82
3	H24-N1-C2-Cl3 -65°; C5-N8-C9-F10 -99°; C12-C13-N14-C15 -89°; C13-N14-C15-C16 175°; N14-C15-C16-C17 56°	2.55
4	H24-N1-C2-Cl3 -173°; C5-N8-C9-F10 -94°; C12-C13-N14-C15 67°; C13-N14-C15-C16 -169°; N14-C15-C16-C17 -174°; N1 on C2 equatorial; Cl3 on C2 axial; Cl6 on C5 axial; Cl7 on C5 equatorial; C9 on N8 equatorial; N14 on C13 axial	2.90

### N[C@@]1(Cl)C[C@@H](F)[C@](N)(SCOC(F)(F)F)C1

conformer	shape	energy above the lowest (kcal/mol)
1	H17-N1-C2-Cl3 57°; C5-C7-N8-H22 -46°; C5-C7-S9-C10 179°; C7-S9-C10-O11 81°; S9-C10-O11-C12 -161°; hydrogen bond N8-H···N1 2.27 Å	0.00
2	H17-N1-C2-Cl3 61°; C5-C7-N8-H22 170°; C5-C7-S9-C10 69°; C7-S9-C10-O11 -87°; S9-C10-O11-C12 -175°	1.43
3	H17-N1-C2-Cl3 -60°; C5-C7-N8-H22 -62°; C5-C7-S9-C10 62°; C7-S9-C10-O11 75°; S9-C10-O11-C12 173°	1.62
4	H17-N1-C2-Cl3 -64°; C5-C7-N8-H22 82°; C5-C7-S9-C10 94°; C7-S9-C10-O11 -78°; S9-C10-O11-C12 154°	2.42
5	H17-N1-C2-Cl3 -59°; C5-C7-N8-H22 169°; C5-C7-S9-C10 69°; C7-S9-C10-O11 -85°; S9-C10-O11-C12 -175°	4.42

### NC1(Cl)CCC1

conformer	shape	energy above the lowest (kcal/mol)
1	H7-N1-C2-Cl3 60°	0.00
2	H7-N1-C2-Cl3 -60°	0.79

### N[C@@]1(Cl)CC[C@@H]1OC(F)(F)F

conformer	shape	energy above the lowest (kcal/mol)
1	H12-N1-C2-Cl3 57°; C5-C6-O7-C8 168°; C6-O7-C8-F9 176°	0.00
2	H12-N1-C2-Cl3 -62°; C5-C6-O7-C8 84°; C6-O7-C8-F9 -178°	1.31
3	H12-N1-C2-Cl3 -65°; C5-C6-O7-C8 97°; C6-O7-C8-F9 -177°	2.51
4	H12-N1-C2-Cl3 62°; C5-C6-O7-C8 168°; C6-O7-C8-F9 55°	3.55
5	H12-N1-C2-Cl3 178°; C5-C6-O7-C8 82°; C6-O7-C8-F9 -60°	4.56

### N[C@@]1(F)CCC[C@H](NO)C1

conformer	shape	energy above the lowest (kcal/mol)
1	H11-N1-C2-F3 -59°; C6-C7-N8-O9 -178°; C7-N8-O9-H21 -124°; N1 on C2 axial; F3 on C2 equatorial; N8 on C7 equatorial	0.00
2	H11-N1-C2-F3 -60°; C6-C7-N8-O9 -54°; C7-N8-O9-H21 -126°; N1 on C2 axial; F3 on C2 equatorial; N8 on C7 equatorial	0.13
3	H11-N1-C2-F3 61°; C6-C7-N8-O9 169°; C7-N8-O9-H21 -53°; N1 on C2 axial; F3 on C2 equatorial; N8 on C7 equatorial	3.14
4	H11-N1-C2-F3 115°; C6-C7-N8-O9 75°; C7-N8-O9-H21 -125°; N1 on C2 axial; F3 on C2 equatorial; N8 on C7 equatorial	4.10
5	H11-N1-C2-F3 58°; C6-C7-N8-O9 162°; C7-N8-O9-H21 127°	5.06